Calculated electron affinities of radicals (isolated molecules, 298.15 K, ±0.02 eV):

radical: anion, electron affinity (eV)
- O=C1CCCCN1[S]: O=C1CCCCN1[S-], 1.992
- [NH]N1C=CCC1: [NH-]N1C=CCC1, 0.308
- [CH2]C(=O)c1cccnc1Cl: [CH2-]C(=O)c1cccnc1Cl, 2.305
- [C]#CCC(C)O[N+](=O)[O-]: [C-]#CCC(C)O[N+](=O)[O-], 3.370
- C=C[CH]S(=O)(=O)NCCl: C=C[CH-]S(=O)(=O)NCCl, 2.164
- [CH2]C(=O)OC(COC(F)(F)F)C1CO1: [CH2-]C(=O)OC(COC(F)(F)F)C1CO1, 2.251